# Proton affinities, calculated (isolated molecules, 298.15 K, from a machine-learned potential, ±2 kJ/mol)

## COCCS

ion formed,atom,proton affinity (kJ/mol)
C[OH+]CCS,O,823.2
COCC[SH2+],S,813.6

## BrC(CCC1CO1)c1ccncc1

ion formed,atom,proton affinity (kJ/mol)
BrC(CCC1CO1)c1cc[nH+]cc1,N,953.0
BrC(CCC1C[OH+]1)c1ccncc1,O,825.5

## C=CC(S)OCC=CC(F)(F)F

ion formed,atom,proton affinity (kJ/mol)
C=CC(S)[OH+]CC=CC(F)(F)F,O,796.3

## CC(C)(C)c1nccc(CN)n1

ion formed,atom,proton affinity (kJ/mol)
CC(C)(C)c1nccc(CN)[nH+]1,N,973.5
CC(C)(C)c1nc(CN)cc[nH+]1,N,955.6
CC(C)(C)c1nccc(C[NH3+])n1,N,941.2

## OC1CCC(Br)C1

ion formed,atom,proton affinity (kJ/mol)
[OH2+]C1CCC(Br)C1,O,822.2

## CSc1cccc(S(=O)(=O)NCC2CC2)c1

ion formed,atom,proton affinity (kJ/mol)
CSc1cccc(S(=O)(=[OH+])NCC2CC2)c1,O,844.2
C[SH+]c1cccc(S(=O)(=O)NCC2CC2)c1,S,824.9

## OC1CCCC(C2CC2)C1

ion formed,atom,proton affinity (kJ/mol)
[OH2+]C1CCCC(C2CC2)C1,O,813.6

## CC(C)(C)C(CS(C)(=O)=O)C(=O)NCS

ion formed,atom,proton affinity (kJ/mol)
CC(C)(C)C(CS(C)(=O)=O)C(=[OH+])NCS,O,903.8